# Calculated bonds broken and formed (gas phase, 298.15 K, bond dissociation enthalpies in kJ/mol, ±2 kJ/mol)

CS(=O)CCC(=O)O + ammonia (N) → hydroxylamine (NO) + CS(=O)CCC=O
Broken: O-C in CS(=O)CCC(=O)O 458.7, N-H in ammonia (N) 448.6
Formed: O-N in hydroxylamine (NO) 265.9, C-H in CS(=O)CCC=O 377.3
ΔH = 907.3 - 643.2 = 264.1 kJ/mol

CS(=O)CCCC(=O)O + methane (C) → propionic acid (CCC(=O)O) + CCS(C)=O
Broken: C-C in CS(=O)CCCC(=O)O 362.0, C-H in methane (C) 438.0
Formed: C-C in propionic acid (CCC(=O)O) 362.8, C-H in CCS(C)=O 419.8
ΔH = 800.0 - 782.6 = 17.4 kJ/mol